## Calculated geometry and vibrations of OB(O)c1cc(O)ccc1C(F)(F)F, C7H6BF3O3 (isolated molecules, Å, at the energy minimum)

Vibrational wavenumbers, cm⁻¹: 45, 84, 91, 129, 166, 193, 236, 278, 330, 353, 378, 391, 419, 430, 490, 531, 546, 575, 602, 605, 624, 636, 690, 711, 766, 770, 854, 902, 921, 981, 1028, 1052, 1063, 1106, 1146, 1160, 1199, 1222, 1283, 1313, 1337, 1352, 1386, 1430, 1475, 1544, 1642, 1655, 3173, 3209, 3225, 3837, 3854, 3877
Zero-point energy: 355 kJ/mol
Entropy at 298.15 K (vibrations below 60 cm^-1 counted as 60): 456.0 J/(mol K)
Rotational constants (GHz): 0.906, 0.590, 0.388

20
C7H6BF3O3
O 1.984 1.981 1.011
C -0.003 -0.644 0.750
H 1.627 1.643 1.833
C -1.637 -0.376 -1.474
C -0.546 0.469 -1.297
H 2.580 2.565 -1.194
H -1.286 -2.274 1.287
H -2.159 0.432 -3.116
F 2.161 -0.950 1.637
F 0.775 0.190 2.826
C 0.864 -0.850 1.954
C -1.087 -1.497 0.565
C 0.288 0.366 -0.182
O -2.463 -0.280 -2.549
H -2.758 -2.019 -0.691
O 1.909 1.889 -1.313
F 0.542 -1.939 2.648
H -0.330 1.225 -2.043
B 1.454 1.433 -0.112
C -1.913 -1.364 -0.540